Reaction enthalpies from bond strengths, calculated (gas phase, 298.15 K, bond dissociation enthalpies in kJ/mol, machine-learned potential, ±2 kJ/mol)

C=CC(O)[N+](=O)[O-] + CCl -> CO + C=CC(Cl)[N+](=O)[O-]: ΔH 47 kJ/mol
  broken: O-C in C=CC(O)[N+](=O)[O-] 345, C-Cl in CCl 350
  formed: O-C in CO 384, C-Cl in C=CC(Cl)[N+](=O)[O-] 264